# Tautomers (computed, isolated molecules, 298.15 K, from a machine-learned potential, ±0.02 eV)

tautomer A,tautomer B,ΔH (A to B) (eV),ΔG (A to B) (eV)
CCCC(=O)Nc1cccc(N)c1,CCC=C(O)Nc1cccc(N)c1,1.054,1.040
CCCC(=O)Nc1cccc(N)c1,CCCC(O)=Nc1cccc(N)c1,0.487,0.483
CCCC(=O)Nc1cccc(O)c1,CCCC(=O)N=C1C=CC=C(O)C1,1.296,1.264
CCCC(=O)Nc1cccc(O)c1,CCC=C(O)N=C1C=CCC(=O)C1,1.769,1.728
CCCC(=O)Nc1cccc(O)c1,CCC=C(O)Nc1cccc(O)c1,1.076,1.067
CCCC(=O)Nc1cccc(O)c1,CCCC(=O)N=C1CC=CC(=O)C1,1.117,1.083